Enthalpies of homolysis of CC(C)c1nc(C(F)(F)F)c[nH]1 (computed, isolated molecules, 298.15 K, machine-learned potential, ±0.5 kcal/mol)

| bond | radicals formed | enthalpy of homolysis (kcal/mol) |
| --- | --- | --- |
| C-F | CC(C)c1nc([C](F)F)c[nH]1 + [F] | 127.3 |
| C-H | CC(C)c1nc(C(F)(F)F)[c][nH]1 + [H] | 121.7 |
| C-C | CC(C)c1n[c]c[nH]1 + F[C](F)F | 116.0 |
| C-C | C[CH]C + FC(F)(F)c1c[nH][c]n1 | 109.1 |
| C-H | [CH2]C(C)c1nc(C(F)(F)F)c[nH]1 + [H] | 101.6 |
| N-H | CC(C)C1=NC(C(F)(F)F)=C[N]1 + [H] | 97.4 |
| C-H | C[C](C)c1nc(C(F)(F)F)c[nH]1 + [H] | 85.8 |
| C-C | [CH3] + C[CH]c1nc(C(F)(F)F)c[nH]1 | 77.1 |